Computed reaction enthalpies from bond strengths (gas phase, 298.15 K, bond dissociation enthalpies in kJ/mol, machine-learned potential, ±2 kJ/mol)

O=C(O)Cc1ccc([N+](=O)[O-])[nH]1 + chloromethane (CCl) → CCc1ccc([N+](=O)[O-])[nH]1 + O=C(O)Cl
Broken: C-C in O=C(O)Cc1ccc([N+](=O)[O-])[nH]1 324.5, C-Cl in chloromethane (CCl) 349.7
Formed: C-C in CCc1ccc([N+](=O)[O-])[nH]1 312.4, C-Cl in O=C(O)Cl 352.0
ΔH = 674.2 - 664.4 = 9.8 kJ/mol